Computed bond dissociation enthalpies (gas phase, 298.15 K, ±2 kJ/mol)

COc1ncccc1NC(C)=O:

| bond | radicals formed | bond dissociation enthalpy (kJ/mol) |
| --- | --- | --- |
| C-O | methyl radical ([CH3]) + CC(=O)Nc1cccnc1[O] | 272 |
| C-N | COc1ncccc1[NH] + acetyl radical (C[C]=O) | 346 |
| C-C | COc1ncccc1N[C]=O + methyl radical ([CH3]) | 371 |
| C-H | [CH2]C(=O)Nc1cccnc1OC + hydrogen atom ([H]) | 409 |
| N-H | COc1ncccc1[N]C(C)=O + hydrogen atom ([H]) | 411 |
| C-H | [CH2]Oc1ncccc1NC(C)=O + hydrogen atom ([H]) | 414 |
| C-O | methoxy radical (C[O]) + CC(=O)Nc1[c]nccc1 | 439 |
| C-H | COc1n[c]ccc1NC(C)=O + hydrogen atom ([H]) | 458 |
| C-N | COc1[c]cccn1 + CC([NH])=O | 474 |
| C-H | COc1ncc[c]c1NC(C)=O + hydrogen atom ([H]) | 475 |
| C-H | COc1nc[c]cc1NC(C)=O + hydrogen atom ([H]) | 478 |

COc1ncccc1S(C)(=O)=O:

| bond | radicals formed | bond dissociation enthalpy (kJ/mol) |
| --- | --- | --- |
| C-S | COc1ncccc1[S](=O)=O + methyl radical ([CH3]) | 307 |
| C-O | methyl radical ([CH3]) + CS(=O)(=O)c1cccnc1[O] | 315 |
| C-S | COc1[c]cccn1 + C[S](=O)=O | 347 |
| C-H | [CH2]Oc1ncccc1S(C)(=O)=O + hydrogen atom ([H]) | 415 |
| C-H | [CH2]S(=O)(=O)c1cccnc1OC + hydrogen atom ([H]) | 437 |
| C-O | methoxy radical (C[O]) + CS(=O)(=O)c1[c]nccc1 | 440 |
| C-H | COc1n[c]ccc1S(C)(=O)=O + hydrogen atom ([H]) | 453 |
| C-H | COc1ncc[c]c1S(C)(=O)=O + hydrogen atom ([H]) | 481 |
| C-H | COc1nc[c]cc1S(C)(=O)=O + hydrogen atom ([H]) | 482 |

2-dimethylphosphorylpyridine (CP(C)(=O)c1ccccn1):

| bond | radicals formed | bond dissociation enthalpy (kJ/mol) |
| --- | --- | --- |
| C-P | methyl radical ([CH3]) + C[P](=O)c1ccccn1 | 359 |
| C-P | C[P](C)=O + [c]1ccccn1 | 389 |
| C-H | [CH2]P(C)(=O)c1ccccn1 + hydrogen atom ([H]) | 432 |
| C-H | CP(C)(=O)c1ccc[c]n1 + hydrogen atom ([H]) | 451 |
| C-H | CP(C)(=O)c1c[c]ccn1 + hydrogen atom ([H]) | 468 |
| C-H | CP(C)(=O)c1cc[c]cn1 + hydrogen atom ([H]) | 474 |
| C-H | CP(C)(=O)c1[c]cccn1 + hydrogen atom ([H]) | 483 |

CP(C)(=O)c1ncccc1CN:

| bond | radicals formed | bond dissociation enthalpy (kJ/mol) |
| --- | --- | --- |
| C-N | [CH2]c1cccnc1P(C)(C)=O + amino radical ([NH2]) | 314 |
| C-H | CP(C)(=O)c1ncccc1[CH]N + hydrogen atom ([H]) | 319 |
| C-P | methyl radical ([CH3]) + C[P](=O)c1ncccc1CN | 357 |
| C-P | C[P](C)=O + NCc1[c]nccc1 | 387 |
| C-C | CP(C)(=O)c1[c]cccn1 + [CH2]N | 411 |
| N-H | CP(C)(=O)c1ncccc1C[NH] + hydrogen atom ([H]) | 418 |
| C-H | [CH2]P(C)(=O)c1ncccc1CN + hydrogen atom ([H]) | 431 |
| C-H | CP(C)(=O)c1n[c]ccc1CN + hydrogen atom ([H]) | 451 |
| C-H | CP(C)(=O)c1ncc[c]c1CN + hydrogen atom ([H]) | 468 |
| C-H | CP(C)(=O)c1nc[c]cc1CN + hydrogen atom ([H]) | 473 |